Distorted molecules, computed positions (bohr) and forces (hartree/bohr, ±0.00018). Atoms in the order of the SMILES, hydrogens last

**O=C(O)COC(=O)/C=C\B(O)O**

Energy above the relaxed shape: 0.0187 hartree

atom x y z Fx Fy Fz
O1 1.676 -2.618 7.055 -0.0003 0.0001 -0.0001
C2 1.039 -1.010 5.589 0.0010 -0.0004 -0.0001
O3 -1.356 -0.293 5.205 -0.0006 0.0000 0.0001
C4 2.930 0.484 4.051 -0.0001 0.0001 -0.0004
O5 1.833 2.019 2.143 0.0004 0.0020 0.0010
C6 0.886 0.741 0.163 0.0005 -0.0041 0.0000
O7 1.013 -1.543 0.038 0.0020 0.0045 0.0046
C8 -0.232 2.507 -1.682 0.0003 -0.0003 0.0005
C9 -1.368 1.865 -3.858 -0.0018 0.0010 -0.0031
B10 -1.896 -0.782 -5.137 0.0147 -0.0177 0.0243
O11 -3.155 -0.617 -7.381 0.0047 -0.0094 0.0073
O12 -1.129 -3.048 -4.036 -0.0948 0.0070 -0.1696
H13 -2.388 -1.357 6.269 0.0001 0.0001 -0.0001
H14 3.902 1.777 5.316 0.0000 -0.0001 0.0000
H15 4.274 -0.848 3.253 -0.0002 0.0000 0.0002
H16 -0.073 4.469 -1.132 -0.0001 0.0002 -0.0001
H17 -2.066 3.458 -4.947 0.0001 0.0006 0.0003
H18 -3.438 -2.261 -8.094 -0.0007 -0.0007 -0.0014
H19 -0.352 -2.921 -2.624 0.0747 0.0170 0.1364

Bond to hydrogen, length, relaxed length, force on H away from its neighbour:
O3–H13 1.825 1.825 -0.0002
C4–H14 2.053 2.053 -0.0001
C4–H15 2.054 2.054 -0.0002
C8–H16 2.044 2.044 0.0002
C9–H17 2.052 2.052 0.0003
O11–H18 1.814 1.814 0.0013
O12–H19 1.617 1.835 0.1564

**C#CC[C@@H]1CC[C@H]1CC**

Energy above the relaxed shape: 0.0201 hartree

atom x y z Fx Fy Fz
C1 -1.964 -5.536 3.060 0.0005 -0.0008 -0.0009
C2 -1.540 -3.348 3.532 -0.0083 0.0228 0.0156
C3 -1.192 -0.599 4.212 0.1214 -0.0639 -0.1167
C4 -1.166 0.967 1.685 -0.0140 0.0021 0.0200
C5 -3.533 0.892 -0.013 0.0006 0.0013 -0.0006
C6 -1.770 1.238 -2.313 -0.0004 0.0002 0.0008
C7 0.432 0.268 -0.655 0.0013 -0.0045 0.0041
C8 3.026 1.422 -0.973 0.0004 0.0001 0.0007
C9 4.185 0.788 -3.530 0.0000 -0.0004 0.0004
H10 -2.336 -7.467 2.663 0.0010 -0.0002 -0.0008
H11 0.840 -0.511 4.898 -0.0257 0.0033 0.0021
H12 -2.386 -0.001 5.446 -0.0769 0.0382 0.0786
H13 -0.753 2.919 2.224 0.0000 0.0014 -0.0022
H14 -4.369 -0.990 0.000 0.0003 0.0002 0.0001
H15 -4.998 2.296 0.315 -0.0003 0.0002 -0.0003
H16 -2.219 0.206 -4.033 0.0004 -0.0002 0.0001
H17 -1.512 3.232 -2.768 0.0001 0.0000 0.0000
H18 0.539 -1.790 -0.802 0.0001 -0.0003 -0.0005
H19 4.267 0.761 0.543 -0.0001 0.0001 -0.0003
H20 2.876 3.473 -0.762 0.0000 0.0000 0.0000
H21 2.992 1.482 -5.059 -0.0001 0.0000 -0.0004
H22 4.372 -1.252 -3.758 0.0001 0.0003 0.0000
H23 6.051 1.628 -3.749 -0.0002 0.0000 0.0001

Bond to hydrogen, length, relaxed length, force on H away from its neighbour:
C1–H10 2.006 2.006 0.0002
C3–H11 2.146 2.063 -0.0235
C3–H12 1.818 2.064 0.1164
C4–H13 2.067 2.067 0.0007
C5–H14 2.059 2.059 -0.0003
C5–H15 2.055 2.055 0.0003
C6–H16 2.055 2.055 -0.0001
C6–H17 2.061 2.061 0.0000
C7–H18 2.066 2.066 0.0003
C8–H19 2.068 2.068 -0.0003
C8–H20 2.067 2.067 0.0000
C9–H21 2.060 2.060 0.0004
C9–H22 2.061 2.061 -0.0003
C9–H23 2.058 2.058 -0.0002

**[SiH3]BCc1cccs1**

Energy above the relaxed shape: 0.0392 hartree

atom x y z Fx Fy Fz
Si1 -0.755 -4.405 1.020 0.0000 -0.0003 0.0000
B2 -2.641 -1.309 -0.088 -0.0004 0.0002 -0.0002
C3 -2.928 1.089 1.626 -0.0002 0.0000 -0.0002
C4 -0.379 1.775 0.576 0.0013 0.0002 -0.0006
C5 0.191 2.377 -1.899 -0.0016 0.0016 -0.0056
C6 2.824 2.610 -2.347 0.0340 0.0197 -0.0736
C7 4.222 2.151 -0.227 0.0051 0.0013 -0.0046
S8 2.360 1.441 2.315 -0.0004 0.0001 0.0000
H9 1.596 -4.778 -0.452 0.0001 0.0001 0.0000
H10 -0.055 -4.315 3.731 0.0000 0.0000 0.0000
H11 -2.343 -6.680 0.629 0.0000 0.0001 0.0001
H12 -3.529 -1.216 -2.159 0.0001 -0.0001 0.0002
H13 -2.839 0.827 3.660 0.0001 0.0000 -0.0002
H14 -4.362 2.462 1.108 0.0001 -0.0001 0.0001
H15 -1.248 2.673 -3.313 0.0003 -0.0002 0.0004
H16 3.885 3.237 -4.694 -0.0380 -0.0224 0.0840
H17 6.247 2.212 -0.026 -0.0005 -0.0001 0.0001

Bond to hydrogen, length, relaxed length, force on H away from its neighbour:
Si1–H9 2.799 2.799 0.0001
Si1–H10 2.801 2.801 0.0000
Si1–H11 2.802 2.802 -0.0001
B2–H12 2.255 2.255 -0.0002
C3–H13 2.053 2.053 -0.0002
C3–H14 2.052 2.052 -0.0002
C5–H15 2.039 2.039 -0.0005
C6–H16 2.651 2.039 -0.0949
C7–H17 2.036 2.036 -0.0005

**C=C[C@@H]1N[C@@H]1Cl**

Energy above the relaxed shape: 0.0231 hartree

atom x y z Fx Fy Fz
C1 1.336 3.831 0.330 0.0004 0.0029 0.0048
C2 0.272 1.656 1.017 0.0017 -0.0069 -0.0368
C3 -0.261 -0.322 -1.030 -0.0321 -0.0452 0.1955
N4 -2.561 -1.934 -0.220 0.0161 0.0132 -0.0174
C5 -0.101 -3.084 -0.119 -0.0022 0.0199 -0.0197
Cl6 0.976 -4.058 2.859 0.0005 0.0046 -0.0031
H7 1.817 4.211 -1.620 0.0002 0.0005 -0.0002
H8 1.751 5.283 1.701 0.0005 0.0009 -0.0002
H9 -0.214 1.288 2.969 -0.0017 -0.0055 -0.0042
H10 0.071 0.063 -2.759 0.0206 0.0250 -0.1205
H11 -3.491 -2.459 -1.809 -0.0022 -0.0056 0.0006
H12 0.450 -4.424 -1.556 -0.0020 -0.0038 0.0013

Bond to hydrogen, length, relaxed length, force on H away from its neighbour:
C1–H7 2.044 2.044 0.0003
C1–H8 2.040 2.040 0.0006
C2–H9 2.045 2.045 -0.0026
C3–H10 1.802 2.048 0.1247
N4–H11 1.915 1.915 0.0021
C5–H12 2.041 2.041 0.0010